Calculated enthalpies of isomers (gas phase, 298.15 K, ±1.5 kJ/mol)

C6H9NO2:

| isomer | enthalpy above the lowest of these (kJ/mol) |
| --- | --- |
| CO[C@H]1CO[C@H](C#N)C1 | 239 |
| N#C[C@H]1C[C@H](CO)CO1 | 199 |
| CO[C@H]1C[C@H](C#N)CO1 | 194 |
| N#C[C@H]1CO[C@H](CO)C1 | 180 |
| C=C(C)[C@H]1C(=O)N[C@H]1O | 173 |
| CC(=O)CC1=NCCO1 | 150 |
| CC(=O)N[C@H]1C=COC1 | 149 |
| N#C[C@H]1CCC[C@H](O)O1 | 147 |
| CC(=O)N[C@H]1CCC1=O | 142 |
| CC(=O)C[C@H]1CC(=O)N1 | 128 |
| NC(=O)[C@H]1CCCC1=O | 38 |
| CC[C@H]1CC(=O)NC1=O | 0 |

C14H12N4O3:

| isomer | enthalpy above the lowest of these (kJ/mol) |
| --- | --- |
| O=C(Oc1cccc2c1CCC2)/C(=N/O)c1ccnnn1 | 8 |
| O=C(Oc1cccc2c1CCC2)/C(=N\O)c1ccnnn1 | 0 |